Enthalpies of isomers, computed (gas phase, 298.15 K):

C11H14O (±0.2 kcal/mol)

| isomer | ΔH relative to the lowest isomer listed (kcal/mol) |
| --- | --- |
| CC(C)/C=C\Oc1ccccc1 | 0.0 |
| CC(C)/C=C/Oc1ccccc1 | 0.4 |

C4H10N2OS (±0.4 kcal/mol)

| isomer | ΔH relative to the lowest isomer listed (kcal/mol) |
| --- | --- |
| CN(CN)C(=O)CS | 0.0 |
| CSCC(=N)OCN | 6.6 |
| CNC(=S)NCOC | 7.9 |
| CN(C)C/C(S)=N/O | 45.1 |

C6H10BrO2P (±0.5 kcal/mol)

| isomer | ΔH relative to the lowest isomer listed (kcal/mol) |
| --- | --- |
| CP(C)[C@@H]1C(=O)OC[C@H]1Br | 0.0 |
| CP(C)C(=O)CCC(=O)Br | 5.9 |
| CP(C)CC(=O)/C=C(\O)Br | 9.8 |
| CP(C)/C(O)=C/C(=O)CBr | 12.5 |

C12H15NO2 (±0.2 kcal/mol)

| isomer | ΔH relative to the lowest isomer listed (kcal/mol) |
| --- | --- |
| C=CO[C@@H](N)/C=C/c1ccc(OC)cc1 | 0.0 |
| C=CO[C@@H](N)/C=C\c1ccc(OC)cc1 | 2.0 |

C10H12OS (±0.2 kcal/mol)

| isomer | ΔH relative to the lowest isomer listed (kcal/mol) |
| --- | --- |
| O=C[C@@H]1CC[C@@H](c2cccs2)C1 | 0.0 |
| O=C[C@@H]1CC[C@H](c2cccs2)C1 | 0.3 |

C15H11ClN2 (±0.8 kcal/mol)

| isomer | ΔH relative to the lowest isomer listed (kcal/mol) |
| --- | --- |
| Clc1ccc(-c2ccc(-c3ccncc3)[nH]2)cc1 | 0.0 |
| Clc1ccc(-c2cc(-c3ccccc3)n[nH]2)cc1 | 3.8 |
| N#Cc1ccc(CC(=N)c2ccc(Cl)cc2)cc1 | 8.8 |
| N#Cc1ccc([C@@H]2CN2c2ccc(Cl)cc2)cc1 | 29.7 |

C15H32N2OSSi2 (±0.3 kcal/mol)

| isomer | ΔH relative to the lowest isomer listed (kcal/mol) |
| --- | --- |
| C[Si](C)(C)C[Si](C)(C)[C@@H]1NC[C@@]2(C(N)=O)CCCCS[C@@H]12 | 0.0 |
| C[Si](C)(C)C[Si](C)(C)[C@@H]1NC[C@]2(C(N)=O)CCCCS[C@H]12 | 2.2 |
| C[Si](C)(C)C[Si](C)(C)[C@@H]1NC[C@]2(C(N)=O)CCCCS[C@@H]12 | 3.5 |
| C[Si](C)(C)C[Si](C)(C)[C@@H]1NC[C@@]2(C(N)=O)CCCCS[C@H]12 | 5.7 |

C10H17NO2S (±0.2 kcal/mol)

| isomer | ΔH relative to the lowest isomer listed (kcal/mol) |
| --- | --- |
| C=C[C@@H]1C[C@]2(S(C)(=O)=O)CCC[C@@H]2N1 | 0.0 |
| C=C[C@@H]1C[C@@]2(S(C)(=O)=O)CCC[C@H]2N1 | 0.7 |
| C=C[C@@H]1C[C@]2(S(C)(=O)=O)CCC[C@H]2N1 | 16.0 |
| C=C[C@@H]1C[C@@]2(S(C)(=O)=O)CCC[C@@H]2N1 | 16.0 |